Computed bond strengths of C(=NC1CCCC1)C1CCCN1 (gas phase, 298.15 K, ±2 kJ/mol):

| bond | radicals formed | bond dissociation enthalpy (kJ/mol) |
| --- | --- | --- |
| C-H | C(=NC1CCCC1)[C]1CCCN1 + [H] (hydrogen atom) | 308 |
| C-N | [N]=CC1CCCN1 + [CH]1CCCC1 | 311 |
| C-C | [CH]=NC1CCCC1 + [CH]1CCCN1 | 348 |
| C-H | C(=N[C]1CCCC1)C1CCCN1 + [H] (hydrogen atom) | 349 |
| C-H | [CH]1CCC(C=NC2CCCC2)N1 + [H] (hydrogen atom) | 381 |
| N-H | C(=NC1CCCC1)C1CCC[N]1 + [H] (hydrogen atom) | 391 |
| C-H | [CH]1CCC(N=CC2CCCN2)C1 + [H] (hydrogen atom) | 404 |
| C-H | [C](=NC1CCCC1)C1CCCN1 + [H] (hydrogen atom) | 405 |
| C-H | [CH]1CCCC1N=CC1CCCN1 + [H] (hydrogen atom) | 406 |
| C-H | [CH]1CCNC1C=NC1CCCC1 + [H] (hydrogen atom) | 408 |
| C-H | [CH]1CNC(C=NC2CCCC2)C1 + [H] (hydrogen atom) | 410 |